**Computed reaction enthalpies from bond strengths (isolated molecules, 298.15 K, bond dissociation enthalpies in kcal/mol, from a machine-learned potential, ±0.5 kcal/mol)**

N#CC(C=O)CF + methane (C) -> acetaldehyde (CC=O) + N#CCCF: ΔH -2.0 kcal/mol
  broken: C-C in N#CC(C=O)CF 72.4, C-H in methane (C) 104.7
  formed: C-C in acetaldehyde (CC=O) 84.4, C-H in N#CCCF 94.7

N#CC(C=O)COC(F)(F)F + chlorine (ClCl) -> FC(F)(F)OCCl + N#CC(Cl)C=O: ΔH -13.0 kcal/mol
  broken: C-C in N#CC(C=O)COC(F)(F)F 75.1, Cl-Cl in chlorine (ClCl) 57.8
  formed: C-Cl in FC(F)(F)OCCl 81.9, C-Cl in N#CC(Cl)C=O 64.0

N#CCC(C=O)CC1CC1 + hydrogen ([H][H]) -> CC(C=O)CC#N + cyclopropane (C1CC1): ΔH -7.1 kcal/mol
  broken: C-C in N#CCC(C=O)CC1CC1 100.0, H-H in hydrogen ([H][H]) 104.1
  formed: C-H in CC(C=O)CC#N 102.5, C-H in cyclopropane (C1CC1) 108.7